## Enthalpies of isomers (computed, gas phase, 298.15 K, machine-learned potential, ±1 kJ/mol)

### C13H21ClN6

isomer: relative enthalpy (kJ/mol)
Cl[C@H]1CNCC[C@H](Cc2ncncn2)[C@@H]2NCNC[C@H]21: 0.0
Cl[C@H]1CNCC[C@H](Cc2ncncn2)[C@H]2NCNC[C@H]21: 3.3
Cl[C@H]1CNCC[C@H](Cc2ncncn2)[C@H]2NCNC[C@@H]21: 21.8
Cl[C@H]1CNCC[C@H](Cc2ncncn2)[C@@H]2NCNC[C@@H]21: 24.1

### C13H20N2S

C[C@H]1CCC[C@@H]2NCc3csnc3[C@H]2CC1: 0.0
C[C@H]1CCC[C@H]2NCc3csnc3[C@H]2CC1: 3.4
C[C@H]1CCC[C@H]2NCc3csnc3[C@@H]2CC1: 5.8
C[C@H]1CCC[C@@H]2NCc3csnc3[C@@H]2CC1: 8.7

### C7H12BNO2

N#C[C@@H]1CC[C@H](B(O)O)CC1: 0.0
N#C[C@@H]1CC[C@@H](B(O)O)CC1: 0.9

### C5H8N2O4

CC(=O)OC/N=C/C[N+](=O)[O-]: 0.0
CC(=O)OC/N=C\C[N+](=O)[O-]: 13.2

### C10H9FO

Fc1ccc(/C=C/[C@H]2CO2)cc1: 0.0
Fc1ccc(/C=C\[C@H]2CO2)cc1: 9.9

### C11H14O2S

Cc1ccc(/C=C\OC[S@](C)=O)cc1: 0.0
Cc1ccc(/C=C/OC[S@](C)=O)cc1: 3.6

### C6H7ClO

O=C[C@H]1C[C@@H]1/C=C\Cl: 0.0
O=C[C@H]1C[C@@H]1/C=C/Cl: 1.6
O=C[C@H]1C[C@H]1/C=C\Cl: 1.7
O=C[C@H]1C[C@H]1/C=C/Cl: 10.9

### C16H21N3O2

C=C[C@H]1CN[C@]2(C(=O)Oc3cccnn3)CCCC[C@H]2C1: 0.0
C=C[C@H]1CN[C@@]2(C(=O)Oc3cccnn3)CCCC[C@@H]2C1: 5.2
C=C[C@H]1CN[C@]2(C(=O)Oc3cccnn3)CCCC[C@@H]2C1: 17.5
C=C[C@H]1CN[C@@]2(C(=O)Oc3cccnn3)CCCC[C@H]2C1: 25.3